A relaxed molecule, calculated positions (Å). Atoms in the order of the SMILES, hydrogens last

C=CC[C@H]1C(=O)OC[C@@H]1S(C)(=O)=O

{"atoms": ["C", "C", "C", "C", "C", "O", "O", "C", "C", "S", "C", "O", "O", "H", "H", "H", "H", "H", "H", "H", "H", "H", "H", "H", "H"],
 "positions": [[0.514, 1.402, -2.705], [0.685, 1.924, -1.49], [1.542, 1.298, -0.433], [0.725, 0.75, 0.738], [-0.057, 1.832, 1.466], [0.284, 2.956, 1.676], [-1.258, 1.346, 1.871], [-1.394, -0.032, 1.506], [-0.369, -0.257, 0.395], [0.283, -1.911, 0.345], [-1.137, -2.905, 0.01], [1.165, -1.994, -0.782], [0.759, -2.241, 1.657], [-0.115, 1.884, -3.439], [1.013, 0.486, -2.992], [0.176, 2.844, -1.222], [2.229, 2.041, -0.026], [2.127, 0.484, -0.859], [1.398, 0.31, 1.481], [-2.42, -0.186, 1.186], [-1.174, -0.653, 2.375], [-0.782, -0.048, -0.593], [-1.847, -2.808, 0.827], [-0.774, -3.928, -0.052], [-1.57, -2.6, -0.939]]}